# Conformers (computed, gas phase, atoms numbered as in the SMILES, hydrogens last, ±0.1 kcal/mol)

## CNc1nn(C(=O)NCCO)c(SCNN)c1C(=O)O

conformer: shape, ΔE (kcal/mol)
1: C1-N2-C3-N4 8°; N4-N5-C6-O7 -168°; N5-C6-N8-C9 -174°; C6-N8-C9-C10 -86°; N8-C9-C10-O11 -61°; hydrogen bond N2-H···O19 2.06 Å, 0.00
2: C1-N2-C3-N4 6°; N4-N5-C6-O7 -178°; N5-C6-N8-C9 179°; C6-N8-C9-C10 -82°; N8-C9-C10-O11 180°; hydrogen bond N2-H···O19 2.06 Å; hydrogen bond N15-H···O7 2.03 Å, 1.15
3: C1-N2-C3-N4 -12°; N4-N5-C6-O7 -172°; N5-C6-N8-C9 -172°; C6-N8-C9-C10 -72°; N8-C9-C10-O11 84°; hydrogen bond O11-H···O7 1.90 Å; hydrogen bond N16-H···O7 2.16 Å, 1.93
4: C1-N2-C3-N4 -7°; N4-N5-C6-O7 -163°; N5-C6-N8-C9 -170°; C6-N8-C9-C10 92°; N8-C9-C10-O11 63°; hydrogen bond N2-H···O19 2.06 Å, 3.02
5: C1-N2-C3-N4 13°; N4-N5-C6-O7 167°; N5-C6-N8-C9 171°; C6-N8-C9-C10 126°; N8-C9-C10-O11 -64°, 5.56

## CNc1nn[nH]c1C(=O)O

1: C1-N2-C3-N4 -16°; N6-C7-C8-O9 178°; C7-C8-O10-H16 180°, 0.00
2: C1-N2-C3-N4 17°; N6-C7-C8-O9 1°; C7-C8-O10-H16 -180°, 0.44
3: C1-N2-C3-N4 -142°; N6-C7-C8-O9 -174°; C7-C8-O10-H16 -178°, 3.06
4: C1-N2-C3-N4 67°; N6-C7-C8-O9 -2°; C7-C8-O10-H16 -1°, 3.44
5: C1-N2-C3-N4 139°; N6-C7-C8-O9 -5°; C7-C8-O10-H16 -179°, 3.67

## CNc1nn[nH]c1C(F)F

1: C1-N2-C3-N4 8°; N6-C7-C8-F9 -1°, 0.00
2: C1-N2-C3-N4 140°; N6-C7-C8-F9 17°, 0.42
3: C1-N2-C3-N4 -153°; N6-C7-C8-F9 -127°, 1.79

## CNc1nn[nH]c1/C=N/O

1: C1-N2-C3-N4 19°; N6-C7-C8-N9 -177°; C8-N9-O10-H17 180°, 0.00
2: C1-N2-C3-N4 14°; N6-C7-C8-N9 -3°; C8-N9-O10-H17 -180°, 0.73
3: C1-N2-C3-N4 123°; N6-C7-C8-N9 -6°; C8-N9-O10-H17 180°, 1.24
4: C1-N2-C3-N4 -128°; N6-C7-C8-N9 -175°; C8-N9-O10-H17 -179°, 3.40